Computed conformers (gas phase, atoms numbered as in the SMILES, hydrogens last, from a machine-learned potential, ±0.1 kcal/mol)

NS(=O)(=O)c1cnc(B(O)O)[nH]1:

{"conformer": "1", "shape": "H13-N1-S2-O3 119°; N1-S2-C5-C6 -96°; N7-C8-B9-O10 -179°; C8-B9-O10-H16 179°; C8-B9-O11-H17 0°", "relative_energy_kcal_per_mol": 0.00}
{"conformer": "2", "shape": "H13-N1-S2-O3 47°; N1-S2-C5-C6 -85°; N7-C8-B9-O10 180°; C8-B9-O10-H16 179°; C8-B9-O11-H17 0°", "relative_energy_kcal_per_mol": 0.01}
{"conformer": "3", "shape": "H13-N1-S2-O3 -21°; N1-S2-C5-C6 -99°; N7-C8-B9-O10 1°; C8-B9-O10-H16 -180°; C8-B9-O11-H17 180°", "relative_energy_kcal_per_mol": 7.06}

CS[C@H]1O[C@@H]1N(C)C:

{"conformer": "1", "shape": "C1-S2-C3-O4 77°; O4-C5-N6-C7 79°", "relative_energy_kcal_per_mol": 0.00}
{"conformer": "2", "shape": "C1-S2-C3-O4 78°; O4-C5-N6-C7 -162°", "relative_energy_kcal_per_mol": 1.22}
{"conformer": "3", "shape": "C1-S2-C3-O4 77°; O4-C5-N6-C7 -49°", "relative_energy_kcal_per_mol": 1.24}
{"conformer": "4", "shape": "C1-S2-C3-O4 -165°; O4-C5-N6-C7 -161°", "relative_energy_kcal_per_mol": 3.14}

O=C(Cc1ccc(F)cc1)C[C@H](O)CO:

{"conformer": "1", "shape": "O1-C2-C3-C4 -98°; C2-C3-C4-C5 -115°; O1-C2-C11-C12 15°; C2-C11-C12-O13 -58°; C11-C12-O13-H25 55°; hydrogen bond O13-H···O1 1.99 Å", "relative_energy_kcal_per_mol": 0.00}
{"conformer": "2", "shape": "O1-C2-C3-C4 -97°; C2-C3-C4-C5 -109°; O1-C2-C11-C12 13°; C2-C11-C12-O13 -58°; C11-C12-O13-H25 56°; hydrogen bond O13-H···O1 2.00 Å", "relative_energy_kcal_per_mol": 0.00}
{"conformer": "3", "shape": "O1-C2-C3-C4 102°; C2-C3-C4-C5 -71°; O1-C2-C11-C12 5°; C2-C11-C12-O13 -58°; C11-C12-O13-H25 60°; hydrogen bond O13-H···O1 2.04 Å", "relative_energy_kcal_per_mol": 0.48}
{"conformer": "4", "shape": "O1-C2-C3-C4 -102°; C2-C3-C4-C5 -112°; O1-C2-C11-C12 12°; C2-C11-C12-O13 -63°; C11-C12-O13-H25 65°; hydrogen bond O13-H···O1 2.10 Å; hydrogen bond O15-H···O13 2.26 Å", "relative_energy_kcal_per_mol": 0.49}
{"conformer": "5", "shape": "O1-C2-C3-C4 -118°; C2-C3-C4-C5 65°; O1-C2-C11-C12 -23°; C2-C11-C12-O13 58°; C11-C12-O13-H25 -50°; hydrogen bond O13-H···O1 1.97 Å; hydrogen bond O15-H···O13 2.26 Å", "relative_energy_kcal_per_mol": 2.17}

O=[N+]([O-])[C@H]1OCC[C@@H]1NO:

{"conformer": "1", "shape": "O1-N2-C4-O5 160°; C7-C8-N9-O10 -169°; C8-N9-O10-H18 -122°", "relative_energy_kcal_per_mol": 0.00}
{"conformer": "2", "shape": "O1-N2-C4-O5 154°; C7-C8-N9-O10 174°; C8-N9-O10-H18 129°", "relative_energy_kcal_per_mol": 0.49}
{"conformer": "3", "shape": "O1-N2-C4-O5 160°; C7-C8-N9-O10 59°; C8-N9-O10-H18 123°", "relative_energy_kcal_per_mol": 1.11}
{"conformer": "4", "shape": "O1-N2-C4-O5 160°; C7-C8-N9-O10 57°; C8-N9-O10-H18 125°", "relative_energy_kcal_per_mol": 2.64}
{"conformer": "5", "shape": "O1-N2-C4-O5 -22°; C7-C8-N9-O10 -54°; C8-N9-O10-H18 -52°; hydrogen bond O10-H···O5 2.26 Å", "relative_energy_kcal_per_mol": 4.14}

COC(=O)c1cccc(/C=C/COC(C)=O)c1:

{"conformer": "1", "shape": "C1-O2-C3-O4 0°; O2-C3-C5-C6 1°; C8-C9-C10-C11 -9°; C10-C11-C12-O13 115°; C11-C12-O13-C14 78°", "relative_energy_kcal_per_mol": 0.00}
{"conformer": "2", "shape": "C1-O2-C3-O4 1°; O2-C3-C5-C6 -177°; C8-C9-C10-C11 -13°; C10-C11-C12-O13 114°; C11-C12-O13-C14 -84°", "relative_energy_kcal_per_mol": 0.33}
{"conformer": "3", "shape": "C1-O2-C3-O4 0°; O2-C3-C5-C6 1°; C8-C9-C10-C11 -11°; C10-C11-C12-O13 112°; C11-C12-O13-C14 -84°", "relative_energy_kcal_per_mol": 0.45}
{"conformer": "4", "shape": "C1-O2-C3-O4 -1°; O2-C3-C5-C6 0°; C8-C9-C10-C11 13°; C10-C11-C12-O13 -123°; C11-C12-O13-C14 -176°", "relative_energy_kcal_per_mol": 0.53}
{"conformer": "5", "shape": "C1-O2-C3-O4 0°; O2-C3-C5-C6 0°; C8-C9-C10-C11 8°; C10-C11-C12-O13 1°; C11-C12-O13-C14 179°", "relative_energy_kcal_per_mol": 0.69}